**Calculated heats of reaction (gas phase, 298.15 K, ±2 kJ/mol)**

reaction: type | ΔH (kJ/mol) | Gibbs energy of reaction (kJ/mol)
- CSSCC=O + hydrogen, [H][H] = methanethiol, CS + O=CCS: cleavage of the disulfide with hydrogen | -19.1 | -33.5
- CSSCC=O + chlorine, ClCl = O=CCSSCCl + hydrogen chloride, Cl: chlorination of a saturated carbon | -109.6 | -106.9
- CSSCC=O + methane, C = formaldehyde, C=O + CCSSC: exchange of groups with methane | 39.1 | 34.5
- CSSCC=O + hydrogen, [H][H] = CSSCCO: hydrogenation of the C=O bond | -80.0 | -40.5
- CSSCC=O + chlorine, ClCl = CSSC(Cl)C=O + hydrogen chloride, Cl: chlorination of a saturated carbon | -109.9 | -106.7
- CSSCC=O + methane, C = acetaldehyde, CC=O + dimethyl disulfide, CSSC: exchange of groups with methane | 9.6 | 2.2
- CSSCC=O + methylamine, CN = CN=CCSSC + water, O: imine formation with methylamine | -24.0 | -18.2
- CSSCC=O + hydrogen peroxide, OO = CSSCC(=O)O + water, O: oxidation of the C(=O)-H group with hydrogen peroxide | -365.0 | -357.8
- CSSCCC#N + methane, C = CCC#N + dimethyl disulfide, CSSC: exchange of groups with methane | 13.3 | 5.9
- CSSCCC#N + chlorine, ClCl = CSSC(Cl)CC#N + hydrogen chloride, Cl: chlorination of a saturated carbon | -112.7 | -108.4
- CSSCCC#N + hydrogen, [H][H] = methanethiol, CS + N#CCCS: cleavage of the disulfide with hydrogen | -18.0 | -31.6
- CSSCCC#N + water, O = CSSCCC(N)=O: addition of water to the C≡N bond | -77.9 | -26.7
- CSSCCC#N + chlorine, ClCl = N#CCCSSCCl + hydrogen chloride, Cl: chlorination of a saturated carbon | -111.6 | -107.9
- CSSCCC#N + methane, C = acetonitrile, CC#N + CCSSC: exchange of groups with methane | 5.2 | 0.2
- CSSCCN + methane, C = ethylamine, CCN + dimethyl disulfide, CSSC: exchange of groups with methane | 20.4 | 12.4
- CSSCCN + hydrogen, [H][H] = methanethiol, CS + NCCS: cleavage of the disulfide with hydrogen | -17.9 | -31.8
- CSSCCN + chlorine, ClCl = CSSCC(N)Cl + hydrogen chloride, Cl: chlorination of a saturated carbon | -142.4 | -140.2
- CSSCCN + methane, C = CCSSC + methylamine, CN: exchange of groups with methane | 22.7 | 13.8
- CSSCCN + chlorine, ClCl = CSSC(Cl)CN + hydrogen chloride, Cl: chlorination of a saturated carbon | -123.6 | -120.1